Conformers (calculated, gas phase, atoms numbered as in the SMILES, hydrogens last, machine-learned potential, ±0.4 kJ/mol)

**OCCCC1CC1**

| conformer | shape | ΔE (kJ/mol) |
| --- | --- | --- |
| 1 | H8-O1-C2-C3 -178°; O1-C2-C3-C4 -60°; C2-C3-C4-C5 -62°; C3-C4-C5-C6 89° | 0.00 |
| 2 | H8-O1-C2-C3 -179°; O1-C2-C3-C4 -63°; C2-C3-C4-C5 -179°; C3-C4-C5-C6 84° | 0.88 |
| 3 | H8-O1-C2-C3 -66°; O1-C2-C3-C4 -61°; C2-C3-C4-C5 178°; C3-C4-C5-C6 -154° | 1.00 |
| 4 | H8-O1-C2-C3 -64°; O1-C2-C3-C4 -61°; C2-C3-C4-C5 179°; C3-C4-C5-C6 154° | 1.59 |
| 5 | H8-O1-C2-C3 180°; O1-C2-C3-C4 59°; C2-C3-C4-C5 61°; C3-C4-C5-C6 79° | 1.63 |

**O=C(/C=C/[C@@H](O)C1CCC1)c1ccco1**

| conformer | shape | ΔE (kJ/mol) |
| --- | --- | --- |
| 1 | O1-C2-C3-C4 -2°; C3-C4-C5-O6 -10°; C4-C5-O6-H19 -61°; C4-C5-C7-C8 -176°; O1-C2-C11-C12 0° | 0.00 |
| 2 | O1-C2-C3-C4 1°; C3-C4-C5-O6 1°; C4-C5-O6-H19 68°; C4-C5-C7-C8 66°; O1-C2-C11-C12 0° | 1.97 |
| 3 | O1-C2-C3-C4 -2°; C3-C4-C5-O6 -3°; C4-C5-O6-H19 174°; C4-C5-C7-C8 171°; O1-C2-C11-C12 0° | 4.47 |
| 4 | O1-C2-C3-C4 0°; C3-C4-C5-O6 -5°; C4-C5-O6-H19 -176°; C4-C5-C7-C8 -174°; O1-C2-C11-C12 179° | 5.48 |
| 5 | O1-C2-C3-C4 3°; C3-C4-C5-O6 -3°; C4-C5-O6-H19 74°; C4-C5-C7-C8 -53°; O1-C2-C11-C12 -1° | 5.72 |

**O=C(/C=C\[C@@H](O)C1CCC1)c1ccco1**

| conformer | shape | ΔE (kJ/mol) |
| --- | --- | --- |
| 1 | O1-C2-C3-C4 -6°; C3-C4-C5-O6 -40°; C4-C5-O6-H19 60°; C4-C5-C7-C8 64°; O1-C2-C11-C12 1°; hydrogen bond O6-H···O1 1.80 Å | 0.00 |
| 2 | O1-C2-C3-C4 -20°; C3-C4-C5-O6 72°; C4-C5-O6-H19 -70°; C4-C5-C7-C8 170°; O1-C2-C11-C12 177°; hydrogen bond O6-H···O1 1.98 Å | 1.26 |
| 3 | O1-C2-C3-C4 -18°; C3-C4-C5-O6 71°; C4-C5-O6-H19 -71°; C4-C5-C7-C8 170°; O1-C2-C11-C12 178°; hydrogen bond O6-H···O1 1.97 Å | 1.32 |
| 4 | O1-C2-C3-C4 -18°; C3-C4-C5-O6 71°; C4-C5-O6-H19 -70°; C4-C5-C7-C8 52°; O1-C2-C11-C12 -1°; hydrogen bond O6-H···O1 1.95 Å | 1.95 |
| 5 | O1-C2-C3-C4 13°; C3-C4-C5-O6 150°; C4-C5-O6-H19 -74°; C4-C5-C7-C8 -172°; O1-C2-C11-C12 -1° | 3.00 |

**CN(c1ccncc1)C1CCCCC1**

| conformer | shape | ΔE (kJ/mol) |
| --- | --- | --- |
| 1 | C1-N2-C3-C4 169°; C1-N2-C9-C10 49°; N2 on C9 equatorial | 0.00 |
| 2 | C1-N2-C3-C4 -2°; C1-N2-C9-C10 -118°; N2 on C9 equatorial | 10.90 |
| 3 | C1-N2-C3-C4 160°; C1-N2-C9-C10 -155°; N2 on C9 equatorial | 14.88 |